Conformers (calculated, gas phase, atoms numbered as in the SMILES, hydrogens last, ±0.4 kJ/mol):

CCC[C@@H](C=O)C(F)(F)F:

| conformer | shape | energy above the lowest (kJ/mol) |
| --- | --- | --- |
| 1 | C1-C2-C3-C4 -180°; C2-C3-C4-C5 75°; C3-C4-C5-O6 1°; C3-C4-C7-F8 179° | 0.0 |
| 2 | C1-C2-C3-C4 178°; C2-C3-C4-C5 68°; C3-C4-C5-O6 -105°; C3-C4-C7-F8 -179° | 0.3 |
| 3 | C1-C2-C3-C4 61°; C2-C3-C4-C5 63°; C3-C4-C5-O6 -105°; C3-C4-C7-F8 62° | 1.3 |
| 4 | C1-C2-C3-C4 172°; C2-C3-C4-C5 -68°; C3-C4-C5-O6 -17°; C3-C4-C7-F8 167° | 2.2 |
| 5 | C1-C2-C3-C4 -176°; C2-C3-C4-C5 152°; C3-C4-C5-O6 -19°; C3-C4-C7-F8 55° | 3.4 |

CP(C)c1ccccc1OCc1ccccc1OC(F)(F)F:

| conformer | shape | energy above the lowest (kJ/mol) |
| --- | --- | --- |
| 1 | C1-P2-C4-C5 -12°; C8-C9-O10-C11 -10°; C9-O10-C11-C12 -73°; O10-C11-C12-C13 -14°; C16-C17-O18-C19 77° | 0.0 |
| 2 | C1-P2-C4-C5 -12°; C8-C9-O10-C11 2°; C9-O10-C11-C12 177°; O10-C11-C12-C13 105°; C16-C17-O18-C19 4° | 5.6 |
| 3 | C1-P2-C4-C5 131°; C8-C9-O10-C11 2°; C9-O10-C11-C12 -179°; O10-C11-C12-C13 102°; C16-C17-O18-C19 77° | 6.8 |
| 4 | C1-P2-C4-C5 128°; C8-C9-O10-C11 -4°; C9-O10-C11-C12 80°; O10-C11-C12-C13 7°; C16-C17-O18-C19 5° | 7.1 |
| 5 | C1-P2-C4-C5 130°; C8-C9-O10-C11 -6°; C9-O10-C11-C12 -172°; O10-C11-C12-C13 -104°; C16-C17-O18-C19 3° | 7.2 |

NC#CCOC(F)(F)F:

| conformer | shape | energy above the lowest (kJ/mol) |
| --- | --- | --- |
| 1 | C3-C4-O5-C6 180°; C4-O5-C6-F7 60° | 0.0 |
| 2 | C3-C4-O5-C6 -93°; C4-O5-C6-F7 -66° | 1.4 |

CC[C@@H]1[C@@H](/C=N/C(=N\O)[C@H]2CNCN2)NC[C@H]1NO:

| conformer | shape | energy above the lowest (kJ/mol) |
| --- | --- | --- |
| 1 | C1-C2-C3-C4 -172°; C3-C4-C5-N6 110°; C5-N6-C7-N8 68°; C7-N8-O9-H28 178°; N6-C7-C10-C11 80°; hydrogen bond N14-H···N8 2.16 Å; hydrogen bond N15-H···N6 2.19 Å; hydrogen bond O19-H···O9 2.04 Å | 0.0 |
| 2 | C1-C2-C3-C4 -172°; C3-C4-C5-N6 110°; C5-N6-C7-N8 68°; C7-N8-O9-H28 -180°; N6-C7-C10-C11 68°; hydrogen bond N15-H···N6 2.19 Å; hydrogen bond O19-H···O9 2.03 Å | 3.3 |
| 3 | C1-C2-C3-C4 -175°; C3-C4-C5-N6 117°; C5-N6-C7-N8 -90°; C7-N8-O9-H28 -176°; N6-C7-C10-C11 164°; hydrogen bond O19-H···N14 2.05 Å | 7.8 |
| 4 | C1-C2-C3-C4 -65°; C3-C4-C5-N6 -125°; C5-N6-C7-N8 66°; C7-N8-O9-H28 173°; N6-C7-C10-C11 77°; hydrogen bond N14-H···N8 2.16 Å | 15.3 |
| 5 | C1-C2-C3-C4 -176°; C3-C4-C5-N6 101°; C5-N6-C7-N8 66°; C7-N8-O9-H28 175°; N6-C7-C10-C11 66° | 16.2 |

CC[C@@H]1[C@@H](/C=N\C(=N\O)[C@@H]2CNCN2)NC[C@H]1NO:

| conformer | shape | energy above the lowest (kJ/mol) |
| --- | --- | --- |
| 1 | C1-C2-C3-C4 65°; C3-C4-C5-N6 -138°; C5-N6-C7-N8 -62°; C7-N8-O9-H28 176°; N6-C7-C10-C11 93°; hydrogen bond N14-H···N6 2.22 Å | 0.0 |
| 2 | C1-C2-C3-C4 -65°; C3-C4-C5-N6 -142°; C5-N6-C7-N8 70°; C7-N8-O9-H28 -174°; N6-C7-C10-C11 109°; hydrogen bond N12-H···N15 2.30 Å; hydrogen bond N14-H···N6 2.17 Å | 7.4 |
| 3 | C1-C2-C3-C4 70°; C3-C4-C5-N6 -121°; C5-N6-C7-N8 68°; C7-N8-O9-H28 -176°; N6-C7-C10-C11 114° | 10.4 |
| 4 | C1-C2-C3-C4 -61°; C3-C4-C5-N6 -147°; C5-N6-C7-N8 81°; C7-N8-O9-H28 -6°; N6-C7-C10-C11 -125°; hydrogen bond O9-H···N12 1.86 Å | 20.4 |

C=CC[C@@H]1[C@@H](C(=O)[C@@H]2CC[C@H]2C(C)=O)CN(C)[C@H]1NO:

| conformer | shape | energy above the lowest (kJ/mol) |
| --- | --- | --- |
| 1 | C1-C2-C3-C4 -14°; C2-C3-C4-C5 -67°; C4-C5-C6-O7 46°; C5-C6-C8-C9 -69°; C10-C11-C12-C13 -180° | 0.0 |
| 2 | C1-C2-C3-C4 110°; C2-C3-C4-C5 -68°; C4-C5-C6-O7 5°; C5-C6-C8-C9 169°; C10-C11-C12-C13 62°; hydrogen bond O20-H···O7 2.11 Å | 3.5 |
| 3 | C1-C2-C3-C4 119°; C2-C3-C4-C5 -64°; C4-C5-C6-O7 32°; C5-C6-C8-C9 53°; C10-C11-C12-C13 172° | 3.8 |
| 4 | C1-C2-C3-C4 -120°; C2-C3-C4-C5 -176°; C4-C5-C6-O7 121°; C5-C6-C8-C9 -160°; C10-C11-C12-C13 41° | 5.8 |
| 5 | C1-C2-C3-C4 -106°; C2-C3-C4-C5 58°; C4-C5-C6-O7 14°; C5-C6-C8-C9 -177°; C10-C11-C12-C13 74°; hydrogen bond O20-H···N16 2.11 Å | 9.4 |